Computed geometry and vibrations (isolated molecules, Å, at the energy minimum):

CCO[C@@H]1C[C@@H](C(=O)O)C[C@H]1/N=C/c1ccccn1, C14H18N2O3

Frequencies (harmonic, cm-1): 7, 24, 30, 42, 44, 66, 82, 101, 127, 184, 208, 232, 244, 260, 265, 311, 361, 380, 413, 416, 448, 477, 529, 555, 571, 615, 623, 669, 698, 740, 755, 783, 788, 820, 828, 850, 872, 915, 918, 940, 964, 978, 986, 998, 1008, 1011, 1018, 1054, 1064, 1091, 1098, 1108, 1119, 1142, 1162, 1163, 1172, 1189, 1210, 1219, 1256, 1262, 1285, 1295, 1300, 1305, 1311, 1324, 1334, 1348, 1359, 1372, 1402, 1404, 1412, 1443, 1472, 1479, 1486, 1492, 1507, 1509, 1534, 1617, 1638, 1704, 1813, 2992, 3010, 3023, 3032, 3044, 3050, 3070, 3085, 3091, 3131, 3136, 3140, 3146, 3177, 3193, 3210, 3218, 3776
Zero-point energy: 808 kJ/mol
Entropy at 298.15 K (vibrations below 60 cm^-1 counted as 60): 580.6 J/(mol K)
Rotational constants (GHz): 0.493, 0.213, 0.160

37
CCO[C@@H]1C[C@@H](C(=O)O)C[C@H]1/N=C/c1ccccn1
C 0.38 1.32 -1.24
H 1.44 1.60 -1.22
N 0.12 3.27 -2.57
H -2.23 0.96 -1.87
H -0.29 -3.45 0.86
C -0.87 -1.46 1.51
C 0.85 -0.47 0.18
C -0.49 -2.48 0.41
C -0.48 2.18 -2.07
H -3.42 -3.23 -0.58
C -1.97 3.87 -3.59
H 0.72 -2.02 -1.35
H -1.74 -0.88 1.20
C -1.82 1.87 -2.29
H 1.65 -2.46 0.09
H -3.62 2.52 -3.27
C -2.58 2.73 -3.07
H -1.09 -1.93 2.46
C -1.63 -2.72 -0.56
H 1.81 0.58 3.46
H -2.52 4.56 -4.21
H 2.64 -1.44 4.68
C 2.28 -0.26 2.93
O 1.28 -1.15 2.47
C -0.63 4.09 -3.32
H 1.87 -0.07 0.12
N -0.08 0.33 -0.60
O -2.75 -3.08 0.10
H -0.12 4.96 -3.71
H 3.68 -1.84 3.30
H 0.06 0.45 2.00
C 0.77 -1.93 -0.27
H 3.98 -0.37 4.23
C 0.33 -0.54 1.62
O -1.59 -2.63 -1.76
C 3.20 -1.03 3.84
H 2.84 0.16 2.08

CCO[C@@H]1C[C@@H](C(=O)O)C[C@H]1/N=C\c1ccccn1, C14H18N2O3

Frequencies (harmonic, cm-1): 18, 26, 39, 49, 64, 69, 87, 113, 150, 179, 212, 223, 249, 259, 302, 336, 359, 388, 407, 430, 486, 506, 524, 541, 587, 609, 632, 682, 720, 752, 759, 778, 785, 813, 823, 837, 863, 906, 912, 927, 941, 967, 984, 987, 989, 1012, 1015, 1039, 1068, 1081, 1093, 1104, 1122, 1145, 1159, 1167, 1170, 1188, 1201, 1224, 1227, 1234, 1266, 1278, 1304, 1310, 1314, 1324, 1330, 1353, 1357, 1384, 1403, 1406, 1432, 1441, 1468, 1485, 1491, 1492, 1506, 1510, 1531, 1615, 1633, 1693, 1809, 2995, 3033, 3041, 3046, 3061, 3081, 3086, 3088, 3108, 3124, 3132, 3142, 3144, 3164, 3190, 3202, 3215, 3777
Zero-point energy: 809 kJ/mol
Entropy at 298.15 K (vibrations below 60 cm^-1 counted as 60): 573.6 J/(mol K)
Rotational constants (GHz): 0.515, 0.257, 0.185

37
CCO[C@@H]1C[C@@H](C(=O)O)C[C@H]1/N=C\c1ccccn1
O 0.24 1.18 1.93
H 0.00 2.73 0.60
H 1.54 -1.13 2.16
C 1.54 3.15 2.06
H 0.89 2.62 -4.78
N -0.56 -1.55 -0.40
C 0.68 1.86 -2.78
H -1.46 -1.97 -2.14
H -1.01 -1.19 -4.25
H 1.98 3.97 1.50
H 1.11 -0.27 -0.10
C -1.33 -0.58 2.21
H 1.48 1.80 0.39
C 0.80 2.21 1.14
H -0.20 -1.95 3.50
H -1.03 -4.93 1.89
C -0.08 0.70 -4.71
C -0.48 -1.84 2.45
C 0.53 1.81 -4.16
H 1.19 -2.60 1.23
H -2.30 -0.87 1.82
H -0.23 0.61 -5.78
H -1.22 0.82 0.52
N 0.28 0.90 -1.95
C -0.31 -0.18 -2.49
C -1.25 -3.10 2.13
C 0.78 -1.66 1.58
H -1.49 -0.01 3.12
H 0.86 3.57 2.80
C -0.56 0.27 1.20
C -0.52 -0.31 -3.86
O -0.44 -4.18 2.05
C 0.31 -0.75 0.45
H 2.33 2.62 2.59
H 1.15 2.72 -2.31
C -0.80 -1.27 -1.62
O -2.44 -3.20 2.02

C[Si](C)(C)c1cncc2c1C[C@@H](Cl)[C@@H]1CCO[C@@H]21, C14H20ClNOSi

Frequencies (harmonic, cm-1): 33, 40, 73, 81, 93, 113, 133, 150, 160, 172, 182, 202, 204, 210, 223, 232, 264, 275, 309, 313, 367, 419, 452, 473, 514, 535, 585, 616, 645, 675, 682, 700, 701, 726, 762, 772, 776, 803, 830, 836, 862, 864, 869, 893, 933, 951, 957, 975, 990, 1020, 1058, 1092, 1117, 1130, 1152, 1180, 1199, 1210, 1212, 1225, 1244, 1250, 1257, 1290, 1290, 1292, 1298, 1306, 1314, 1345, 1354, 1367, 1384, 1402, 1425, 1443, 1458, 1460, 1463, 1468, 1472, 1477, 1482, 1487, 1503, 1534, 1597, 1616, 2922, 3028, 3028, 3029, 3035, 3046, 3051, 3063, 3078, 3105, 3106, 3106, 3108, 3110, 3117, 3120, 3122, 3135, 3175, 3183
Zero-point energy: 826 kJ/mol
Entropy at 298.15 K (vibrations below 60 cm^-1 counted as 60): 587.2 J/(mol K)
Rotational constants (GHz): 0.519, 0.247, 0.179

38
C[Si](C)(C)c1cncc2c1C[C@@H](Cl)[C@@H]1CCO[C@@H]21
H -1.09 -2.82 -1.93
O -0.94 1.49 3.37
Si 1.17 -1.80 -1.91
C -0.63 0.66 -0.73
C 1.04 -1.16 -0.14
C -1.98 2.48 3.45
Cl -2.61 2.44 -1.29
C -1.25 1.96 -0.21
C 1.77 -1.82 0.86
C 0.30 0.31 1.62
H 0.20 2.41 1.93
H 1.06 -0.16 3.56
H -2.81 2.03 3.99
H 2.18 -0.96 -4.00
C -2.36 2.87 2.00
H 2.27 -3.75 -2.91
H 3.02 -0.30 -2.59
H -3.43 2.93 1.85
H -1.92 3.83 1.73
C -0.51 -2.20 -2.62
C -1.70 1.76 1.21
H -0.39 -2.77 -3.54
H -2.31 0.85 1.26
C 2.04 -0.54 -3.00
H 1.76 -4.13 -1.27
H 1.48 0.39 -3.10
C 1.06 -0.43 2.51
H -1.62 3.34 4.02
H -1.10 -1.32 -2.84
C 0.27 -0.05 0.27
C 2.20 -3.36 -1.90
H 3.22 -3.18 -1.55
H -1.45 -0.01 -0.98
H -0.54 2.79 -0.27
C -0.46 1.53 2.05
H 2.37 -2.67 0.60
H -0.09 0.86 -1.65
N 1.78 -1.49 2.16

C[Si](C)(C)c1cncc2c1C[C@@H](Cl)[C@H]1CCO[C@H]21, C14H20ClNOSi

Frequencies (harmonic, cm-1): 38, 40, 62, 80, 103, 119, 141, 148, 162, 172, 180, 196, 207, 224, 228, 235, 264, 281, 319, 353, 386, 428, 461, 502, 518, 526, 589, 640, 654, 683, 688, 700, 701, 716, 748, 765, 774, 776, 823, 831, 861, 864, 868, 887, 932, 950, 960, 974, 989, 1017, 1028, 1084, 1102, 1118, 1140, 1171, 1210, 1215, 1227, 1237, 1244, 1254, 1277, 1283, 1289, 1291, 1298, 1304, 1314, 1326, 1367, 1374, 1383, 1406, 1415, 1447, 1455, 1460, 1463, 1465, 1471, 1477, 1479, 1483, 1505, 1532, 1598, 1617, 2975, 3016, 3027, 3028, 3028, 3029, 3046, 3072, 3102, 3104, 3105, 3106, 3108, 3110, 3116, 3117, 3121, 3130, 3174, 3182
Zero-point energy: 827 kJ/mol
Entropy at 298.15 K (vibrations below 60 cm^-1 counted as 60): 583.7 J/(mol K)
Rotational constants (GHz): 0.588, 0.238, 0.193

38
C[Si](C)(C)c1cncc2c1C[C@@H](Cl)[C@H]1CCO[C@H]21
Si -1.21 -1.88 1.80
C 0.40 1.67 -2.13
H -2.47 0.23 2.33
N 2.76 -0.97 1.19
C 1.55 0.54 -0.23
H 2.79 3.67 -2.84
H -0.06 -3.01 3.70
H 0.46 0.71 -2.65
H -1.29 -0.42 -1.17
H 0.45 3.74 -2.70
C -2.35 -2.53 0.46
H -2.90 -1.74 -0.04
H -1.79 -3.09 -0.29
O 2.69 1.77 -2.01
C 0.33 -0.02 0.14
H 2.76 2.31 -3.98
C -0.69 -3.32 2.87
C 1.56 1.70 -1.16
H 0.39 2.65 -4.09
H -0.14 -4.07 2.29
Cl -1.12 3.13 -0.38
H -1.57 -3.80 3.29
H 1.50 2.63 -0.58
C 1.58 -1.47 1.56
C 0.33 -1.06 1.09
H -1.76 0.52 0.23
C -0.98 0.40 -0.52
C 2.72 0.03 0.32
C 2.34 2.69 -3.06
H 1.64 -2.27 2.29
C 0.79 2.78 -3.09
H -1.49 -0.31 3.69
H -3.08 -3.21 0.91
H -3.01 -1.12 3.32
H -1.76 1.68 -2.07
C -2.13 -0.65 2.88
H 3.68 0.45 0.02
C -0.92 1.66 -1.39

C=CCC(=O)CC(=O)C(F)F, C7H8F2O2

Frequencies (harmonic, cm-1): 22, 37, 47, 75, 88, 141, 206, 242, 310, 334, 395, 441, 474, 529, 552, 583, 678, 736, 788, 880, 915, 948, 949, 983, 1021, 1061, 1120, 1142, 1169, 1180, 1252, 1260, 1301, 1325, 1349, 1377, 1404, 1444, 1456, 1477, 1688, 1767, 1805, 3052, 3058, 3115, 3118, 3126, 3146, 3166, 3242
Zero-point energy: 371 kJ/mol
Entropy at 298.15 K (vibrations below 60 cm^-1 counted as 60): 452.9 J/(mol K)
Rotational constants (GHz): 1.864, 0.635, 0.579

19
C=CCC(=O)CC(=O)C(F)F
H 1.99 -1.77 -0.68
C -1.44 0.52 2.28
H -1.04 -0.17 3.02
H 0.77 -1.28 -1.89
H -1.64 -0.87 -0.93
F -2.42 1.26 2.83
O 0.40 -1.52 1.24
C -1.99 -0.23 1.06
C 0.20 -1.01 0.16
H 1.19 0.82 -2.98
H 2.21 2.11 -2.15
O -3.08 -0.74 1.13
C 1.75 1.14 -2.12
C 1.24 -1.01 -0.94
H 2.44 0.68 -0.19
C -1.11 -0.31 -0.16
C 1.87 0.35 -1.05
F -0.45 1.36 1.89
H -0.89 0.68 -0.54

O=C(Nc1nncs1)c1ccccc1/C=C/c1ccccn1, C16H12N4OS

Frequencies (harmonic, cm-1): 23, 27, 33, 52, 59, 81, 95, 116, 143, 180, 198, 218, 265, 319, 321, 336, 357, 409, 411, 463, 491, 528, 549, 555, 564, 607, 616, 629, 632, 653, 695, 705, 722, 752, 762, 785, 788, 806, 819, 843, 871, 885, 903, 906, 917, 922, 984, 986, 1004, 1009, 1014, 1016, 1054, 1068, 1070, 1110, 1117, 1139, 1171, 1179, 1221, 1233, 1255, 1265, 1285, 1297, 1316, 1322, 1327, 1343, 1346, 1450, 1464, 1469, 1489, 1501, 1518, 1571, 1610, 1616, 1635, 1648, 1688, 1728, 3158, 3171, 3175, 3186, 3188, 3196, 3201, 3205, 3214, 3214, 3240, 3584
Zero-point energy: 665 kJ/mol
Entropy at 298.15 K (vibrations below 60 cm^-1 counted as 60): 582.0 J/(mol K)
Rotational constants (GHz): 0.269, 0.214, 0.121

34
O=C(Nc1nncs1)c1ccccc1/C=C/c1ccccn1
H 3.68 1.17 -2.61
C 1.94 -0.56 -0.26
C 0.24 -0.97 1.51
H -4.40 -0.80 1.31
H -4.53 -1.99 3.51
N -1.18 -1.82 3.21
H 5.58 -0.01 -1.52
C -1.01 2.16 -1.81
H -2.17 -0.28 0.37
H 2.81 -1.94 1.13
H 0.05 1.31 -0.30
C 0.57 -0.84 0.22
C 3.01 -1.23 0.33
N -3.06 3.00 -1.74
N -2.06 2.36 -1.06
H -0.21 -0.93 -0.53
C 1.17 1.11 -2.04
C -2.39 -2.08 3.70
H 5.13 -1.56 0.37
C -3.50 -1.11 1.83
C 4.31 -1.03 -0.10
C -2.26 -0.83 1.30
C -3.58 -1.76 3.05
S -1.14 2.73 -3.43
N 0.10 1.53 -1.28
H -3.38 3.74 -3.67
O 1.26 1.41 -3.21
C -1.12 -1.22 2.01
H 1.01 -0.91 2.28
C 4.57 -0.16 -1.16
C 3.51 0.50 -1.77
H -2.41 -2.57 4.67
C 2.20 0.32 -1.32
C -2.72 3.25 -2.97